**Bonds broken and formed (calculated, gas phase, 298.15 K, bond dissociation enthalpies in kJ/mol, ±3 kJ/mol)**

NC(=O)CC=CC(=O)CCc1ccccc1 + hydrogen bromide (Br) -> NBr + O=CCC=CC(=O)CCc1ccccc1: ΔH 194.0 kJ/mol
  broken: N-C in NC(=O)CC=CC(=O)CCc1ccccc1 421.4, Br-H in hydrogen bromide (Br) 364.7
  formed: N-Br in NBr 217.8, C-H in O=CCC=CC(=O)CCc1ccccc1 374.3

NC(=O)CC=CC(=O)C[N+](=O)[O-] + hydrogen sulfide (S) -> NC(=O)CS + C=CC(=O)C[N+](=O)[O-]: ΔH 32.5 kJ/mol
  broken: C-C in NC(=O)CC=CC(=O)C[N+](=O)[O-] 413.3, S-H in hydrogen sulfide (S) 380.5
  formed: C-S in NC(=O)CS 299.2, C-H in C=CC(=O)C[N+](=O)[O-] 462.1

NC(=O)CC=CC(=O)Cc1ccccc1 + methane (C) -> CC(=O)CC=CC(=O)Cc1ccccc1 + ammonia (N): ΔH 54.7 kJ/mol
  broken: C-N in NC(=O)CC=CC(=O)Cc1ccccc1 421.6, C-H in methane (C) 438.0
  formed: C-C in CC(=O)CC=CC(=O)Cc1ccccc1 356.3, N-H in ammonia (N) 448.6